Reaction enthalpies from bond strengths (calculated, gas phase, 298.15 K, bond dissociation enthalpies in kJ/mol, machine-learned potential, ±1.9 kJ/mol)

[N-]=[N+]=CC(=O)CO + F → O=C(F)CO + C=[N+]=[N-]; broken C-C in [N-]=[N+]=CC(=O)CO 377.5, F-H in F 570.3; formed C-F in O=C(F)CO 508.4, C-H in C=[N+]=[N-] 411.5; ΔH 947.8 - 919.9 = 27.9 kJ/mol